Calculated reaction energies (isolated molecules, 298.15 K, ±1.7 to 4 kJ/mol)

reaction	ΔH (kJ/mol)
CP(C)(=O)Cc1ccc(F)cc1 + ClCl ⇌ CP(=O)(CCl)Cc1ccc(F)cc1 + Cl	-107
CP(C)(=O)Cc1ccc(F)cc1 + ClCl ⇌ CP(C)(=O)C(Cl)c1ccc(F)cc1 + Cl	-111
CP(C)(=O)Cc1ccc(F)cc1 + O[N+](=O)[O-] ⇌ CP(C)(=O)Cc1ccc(F)cc1[N+](=O)[O-] + O	-116
CP(C)(=O)Cc1ccc(F)cc1 + C ⇌ CP(C)(C)=O + Cc1ccc(F)cc1	12
CP(C)(=O)Cc1ccc(F)cc1 + O[N+](=O)[O-] ⇌ CP(C)(=O)Cc1ccc(F)c([N+](=O)[O-])c1 + O	-99
CP(C)(=O)Cc1ccc(F)cc1 + ClCl ⇌ CP(C)(=O)Cc1ccc(F)cc1Cl + Cl	-123
CP(C)(=O)Cc1ccc(F)cc1 + ClCl ⇌ CP(C)(=O)Cc1ccc(F)c(Cl)c1 + Cl	-112
CP(C)(=O)Cc1ccccc1 + ClCl ⇌ CP(C)(=O)C(Cl)c1ccccc1 + Cl	-111
CP(C)(=O)Cc1ccccc1 + ClCl ⇌ CP(=O)(CCl)Cc1ccccc1 + Cl	-107
CP(C)(=O)Cc1ccccc1 + O[N+](=O)[O-] ⇌ CP(C)(=O)Cc1cccc([N+](=O)[O-])c1 + O	-130
CP(C)(=O)Cc1ccccc1 + O[N+](=O)[O-] ⇌ CP(C)(=O)Cc1ccc([N+](=O)[O-])cc1 + O	-129
CP(C)(=O)Cc1ccccc1 + C ⇌ CP(C)(C)=O + Cc1ccccc1	11
CP(C)(=O)Cc1ccccc1 + ClCl ⇌ CP(C)(=O)Cc1ccccc1Cl + Cl	-127
CP(C)(=O)Cc1ccccc1 + ClCl ⇌ CP(C)(=O)Cc1cccc(Cl)c1 + Cl	-124
CP(C)(=O)Cc1ccco1 + ClCl ⇌ CP(C)(=O)Cc1occc1Cl + Cl	-114
CP(C)(=O)Cc1ccco1 + C ⇌ CP(C)(C)=O + Cc1ccco1	7
CP(C)(=O)Cc1ccco1 + O[N+](=O)[O-] ⇌ CP(C)(=O)Cc1occc1[N+](=O)[O-] + O	-119
CP(C)(=O)Cc1ccco1 + ClCl ⇌ CP(C)(=O)Cc1cc(Cl)co1 + Cl	-108
CP(C)(=O)Cc1ccco1 + O[N+](=O)[O-] ⇌ CP(C)(=O)Cc1cc([N+](=O)[O-])co1 + O	-111
CP(C)(=O)Cc1ccco1 + ClCl ⇌ CP(=O)(CCl)Cc1ccco1 + Cl	-101
CP(C)(=O)Cc1ccco1 + ClCl ⇌ CP(C)(=O)C(Cl)c1ccco1 + Cl	-104
CP(C)(=O)Cc1ccncc1 + ClCl ⇌ CP(C)(=O)Cc1ccncc1Cl + Cl	-124
CP(C)(=O)Cc1ccncc1 + ClCl ⇌ CP(C)(=O)Cc1ccnc(Cl)c1 + Cl	-130
CP(C)(=O)Cc1ccncc1 + ClCl ⇌ CP(=O)(CCl)Cc1ccncc1 + Cl	-106
CP(C)(=O)Cc1ccncc1 + O[N+](=O)[O-] ⇌ CP(C)(=O)Cc1ccncc1[N+](=O)[O-] + O	-115
CP(C)(=O)Cc1ccncc1 + C ⇌ CP(C)(C)=O + Cc1ccncc1	9
CP(C)(=O)Cc1ccncc1 + O[N+](=O)[O-] ⇌ CP(C)(=O)Cc1ccnc([N+](=O)[O-])c1 + O	-123
CP(C)(=O)Cc1ccncc1 + ClCl ⇌ CP(C)(=O)C(Cl)c1ccncc1 + Cl	-109
CP(C)(C)=O + ClCl ⇌ CP(C)(=O)CCl + Cl	-105
CS(=O)CP(C)(C)=O + ClCl ⇌ CP(C)(=O)CS(=O)CCl + Cl	-109
CS(=O)CP(C)(C)=O + ClCl ⇌ CS(=O)C(Cl)P(C)(C)=O + Cl	-104
CSCP(C)(C)=O + ClCl ⇌ CSC(Cl)P(C)(C)=O + Cl	-110
CSCP(C)(C)=O + OO ⇌ CS(=O)CP(C)(C)=O + O	-217
CSCP(C)(C)=O + ClCl ⇌ CSCP(C)(=O)CCl + Cl	-106
C[Si](C)(C)CP(C)(C)=O + ClCl ⇌ C[Si](C)(CCl)CP(C)(C)=O + Cl	-112
C[Si](C)(C)CP(C)(C)=O + ClCl ⇌ C[Si](C)(C)C(Cl)P(C)(C)=O + Cl	-107
Cc1ccc(CP(C)(C)=O)cc1 + O[N+](=O)[O-] ⇌ Cc1ccc(CP(C)(C)=O)cc1[N+](=O)[O-] + O	-122
Cc1ccc(CP(C)(C)=O)cc1 + ClCl ⇌ Cc1ccc(C(Cl)P(C)(C)=O)cc1 + Cl	-112
Cc1ccc(CP(C)(C)=O)cc1 + O[N+](=O)[O-] ⇌ Cc1ccc(CP(C)(C)=O)c([N+](=O)[O-])c1 + O	-124
Cc1ccc(CP(C)(C)=O)cc1 + ClCl ⇌ Cc1ccc(CP(C)(=O)CCl)cc1 + Cl	-107
Cc1ccc(CP(C)(C)=O)cc1 + ClCl ⇌ Cc1ccc(CP(C)(C)=O)cc1Cl + Cl	-127
Cc1ccc(CP(C)(C)=O)cc1 + C ⇌ CP(C)(C)=O + Cc1ccc(C)cc1	12
Cc1ccc(CP(C)(C)=O)cc1 + ClCl ⇌ Cc1ccc(CP(C)(C)=O)c(Cl)c1 + Cl	-127
C=C(C)CS + Br ⇌ CC(C)(Br)CS	-79
C=C(C)CS + Cl ⇌ CC(CS)CCl	-56
C=C(C)CS + [H][H] ⇌ CC(C)CS	-118
C=C(C)CS + ClCl ⇌ C=C(CS)CCl + Cl	-116
C=C(C)CS + Br ⇌ CC(CS)CBr	-66
C=C(C)CS + BrBr ⇌ CC(Br)(CS)CBr	-124
C=C(C)CS + O ⇌ CC(CO)CS	-28
C=C(C)CS + Cl ⇌ CC(C)(Cl)CS	-73
CC(C)(C)CS + ClCl ⇌ CC(C)(C)C(S)Cl + Cl	-116
CC(C)(C)CS + ClCl ⇌ CC(C)(CS)CCl + Cl	-124
CC(C)(C)CS + C ⇌ CC(C)C + CCS	22
CC(C)(C)CS + C ⇌ CC(C)(C)C + CS	14
CN(C)CS + ClCl ⇌ CN(CS)CCl + Cl	-136
CN(C)CS + ClCl ⇌ CN(C)C(S)Cl + Cl	-128